**Computed enthalpies of isomers (gas phase, 298.15 K)**

**C6H6N2O (±0.19 kcal/mol)**

| isomer | relative enthalpy (kcal/mol) |
| --- | --- |
| CC#C/C(CC#N)=N\O | 0.0 |
| CC#C/C(CC#N)=N/O | 1.4 |

**C9H12O (±0.2 kcal/mol)**

| isomer | relative enthalpy (kcal/mol) |
| --- | --- |
| C#CC/C=C(/OC)C1CC1 | 0.0 |
| C#CC/C=C(\OC)C1CC1 | 1.1 |

**C14H18O (±0.7 kcal/mol)**

| isomer | relative enthalpy (kcal/mol) |
| --- | --- |
| C=C(C)[C@@H](CC=O)Cc1ccc(C)cc1 | 0.0 |
| Cc1ccc(/C=C/[C@@H](O)C2CCC2)cc1 | 13.7 |
| CC(C)[C@@H]1C[C@H]1/C=C\Oc1ccccc1 | 23.0 |
| C1=C[C@@H](C2CCC2)[C@@H](c2ccco2)CC1 | 25.3 |
| C=CC[C@@H]1CC[C@H]1c1ccc(OC)cc1 | 25.9 |

**C13H16O (±0.2 kcal/mol)**

| isomer | relative enthalpy (kcal/mol) |
| --- | --- |
| COc1ccc(/C=C(\C)C2CC2)cc1 | 0.0 |
| COc1ccc(/C=C(/C)C2CC2)cc1 | 0.1 |